**Enthalpies of isomers (computed, isolated molecules, 298.15 K, from a machine-learned potential, ±1.1 kJ/mol)**

C15H25N3S:

isomer,relative enthalpy (kJ/mol)
c1nsnc1CN[C@@H]1CCC[C@H]2CCCCCC[C@H]21,24.5
c1nsnc1CN[C@@H]1CCC[C@@H]2CCCCCC[C@H]21,11.5
c1nsnc1CN[C@@H]1CCC[C@@H]2CCCCCC[C@@H]21,0.0
c1nsnc1CN[C@@H]1CCC[C@H]2CCCCCC[C@@H]21,5.7

C11H16N3O2P:

isomer,relative enthalpy (kJ/mol)
CP(C)/C(=N\O)N(N)c1ccc2c(c1)OCC2,0.3
CP(C)/C(=N/O)N(N)c1ccc2c(c1)OCC2,0.0

C7H8F2O2:

isomer,relative enthalpy (kJ/mol)
C=CO[C@@H](C=O)/C=C\C(F)F,7.1
C=CO[C@@H](C=O)/C=C/C(F)F,0.0